# Calculated reaction energies (isolated molecules, 298.15 K, machine-learned potential, ±0.6 kcal/mol)

reaction                                   type                                               heat of reaction (kcal/mol)  Gibbs energy of reaction (kcal/mol)  log10 K
Oc1nc(SCCl)cs1 + Cl = CSc1csc(O)n1 + ClCl  reverse of the chlorination of a saturated carbon  27.2                         26.2                                 -19.2